**Electron affinities of radicals (calculated, gas phase, 298.15 K, machine-learned potential, ±0.5 kcal/mol)**

radical: anion, electron affinity (kcal/mol)
CN1CC[C](C(=O)Nc2cnc(NN)o2)CC1C=NO: CN1CC[C-](C(=O)Nc2cnc(NN)o2)CC1C=NO, 42.4
CN1CCC(C(=O)Nc2cnc([N]N)o2)CC1C=NO: CN1CCC(C(=O)Nc2cnc([N-]N)o2)CC1C=NO, 46.3
[CH2]C(=O)OC1CCCC(S)O1: [CH2-]C(=O)OC1CCCC(S)O1, 46.9
N#C[C](N)C(=O)NCC=O: N#C[C-](N)C(=O)NCC=O, 47.4
N#CC(N)C(=O)N[CH]C=O: N#CC(N)C(=O)N[CH-]C=O, 52.8
CC(=O)OC1CCCC([S])O1: CC(=O)OC1CCCC([S-])O1, 57.0
O=C([CH]F)OC(F)(F)F: O=C([CH-]F)OC(F)(F)F, 57.6
CN1CCC(C(=O)Nc2cnc(NN)o2)CC1C=N[O]: CN1CCC(C(=O)Nc2cnc(NN)o2)CC1C=N[O-], 58.4
N#CC([NH])C(=O)NCC=O: N#CC([NH-])C(=O)NCC=O, 58.6
CN1CCC(C(=O)[N]c2cnc(NN)o2)CC1C=NO: CN1CCC(C(=O)[N-]c2cnc(NN)o2)CC1C=NO, 61.7
N#CC(N)C(=O)[N]CC=O: N#CC(N)C(=O)[N-]CC=O, 87.7